**Heats of reaction (calculated, isolated molecules, 298.15 K, ±3 kJ/mol)**

reaction: type, ΔH (kJ/mol), Gibbs energy of reaction (kJ/mol), log10 K
- NC(=O)C(O)(O)Cc1ccc(Cl)cc1 + O (water) ⇌ N (ammonia) + O=C(O)C(O)(O)Cc1ccc(Cl)cc1: hydrolysis of the C(=O)-N bond, 22, 21, -3.8
- CCC1CC(=O)N(S(C)(=O)=O)C1 + C (methane) ⇌ CC (ethane) + CC1CC(=O)N(S(C)(=O)=O)C1: exchange of groups with methane, 11, 8, -1.4
- C=CCNC(=O)C(N)C#N + C=CC=C (1,3-butadiene) ⇌ N#CC(N)C(=O)NCC1CC=CCC1: Diels-Alder reaction with 1,3-butadiene, -171, -107, 18.8